Effects of one substituent, calculated (gas phase, 298.15 K, machine-learned potential, ±2 kJ/mol)

**Bond dissociation enthalpy**

substituent: molecule | product | bond dissociation enthalpy (kJ/mol)
methylsulfinyl: COC(Br)(CS(C)=O)OC | C[O] + CO[C](Br)CS(C)=O | 370.8
ethyl: CCCC(Br)(OC)OC | CCC[C](Br)OC + C[O] | 373.8
propargyl: C#CCCC(Br)(OC)OC | C#CCC[C](Br)OC + C[O] | 374.2
H: COC(C)(Br)OC | C[O] + CO[C](C)Br | 374.8
aminomethyl: COC(Br)(CCN)OC | C[O] + CO[C](Br)CCN | 375.2
ethynyl: C#CCC(Br)(OC)OC | C#CC[C](Br)OC + C[O] | 378.9

**Proton affinity**

substituent: molecule | product | proton affinity (kJ/mol)
H: CSSCc1ccc(Cl)cc1 | CS[SH+]Cc1ccc(Cl)cc1 | 812.7
phenoxy: Clc1ccc(CSSCOc2ccccc2)cc1 | Clc1ccc(C[SH+]SCOc2ccccc2)cc1 | 819.3
methylsulfonyl: CS(=O)(=O)CSSCc1ccc(Cl)cc1 | CS(=O)(=O)CS[SH+]Cc1ccc(Cl)cc1 | 821.7
2-furyl: Clc1ccc(CSSCc2ccco2)cc1 | Clc1ccc(C[SH+]SCc2ccco2)cc1 | 824.2
propynyl: CC#CCSSCc1ccc(Cl)cc1 | CC#CCS[SH+]Cc1ccc(Cl)cc1 | 825.9
2-thienyl: Clc1ccc(CSSCc2cccs2)cc1 | Clc1ccc(C[SH+]SCc2cccs2)cc1 | 832.8
2-oxopropyl: CC(=O)CCSSCc1ccc(Cl)cc1 | CC(=O)CCS[SH+]Cc1ccc(Cl)cc1 | 848.0